Reaction energies, computed (gas phase, 298.15 K, ±3 kJ/mol)

reaction                                                             ΔH (kJ/mol)
C1CC2SCSCC2N1 + OO → O=S1CSC2CCNC2C1 + O                             -214
C1CC2SCSCC2N1 + ClCl → ClC12CSCSC1CCN2 + Cl                          -149
C1CC2c3n[nH]nc3CC12 + ClCl → ClC12CCC1Cc1n[nH]nc12 + Cl              -133
C1CC2c3n[nH]nc3CC12 + ClCl → ClC1CC2c3n[nH]nc3CC12 + Cl              -132
C1CCC(CCCC2CCOCC2)CC1 + ClCl → ClC1CC(CCCC2CCCCC2)CCO1 + Cl          -138
C1CCC(CCCC2CCOCC2)CC1 + ClCl → ClC1COCCC1CCCC1CCCCC1 + Cl            -140
C1CCC(CNc2nnno2)CC1 + ClCl → ClC1(CNc2nnno2)CCCCC1 + Cl              -144
C1CCC(CNc2nnno2)CC1 + ClCl → ClC1CCC(CNc2nnno2)CC1 + Cl              -134
C1CCC(COC2CCCCC3CCCCC32)C1 + ClCl → ClC12CCCCC1CCCCC2OCC1CCCC1 + Cl  -127
C1CCC(COC2CCCCC3CCCCC32)C1 + C → CC1CCCC1 + COC1CCCCC2CCCCC21        33